Distorted molecules, calculated positions (Å) and forces (eV/Å, ±0.009). Atoms in the order of the SMILES, hydrogens last

C#CCC=C=C[Si](C)(C)C

Energy above the relaxed shape: 7.337 eV

24
positions, forces
C 1.224 -1.779 3.775 1.138 0.736 -0.303
C 2.034 -1.412 2.875 -4.951 -1.642 3.844
C 2.317 -0.931 1.575 4.778 -3.050 1.975
C 1.622 -1.572 0.464 -0.361 8.086 -1.339
C 1.349 -0.756 -0.581 2.020 -5.808 5.384
C 0.822 0.150 -1.205 2.510 4.115 -5.998
Si -0.764 0.759 -0.934 -4.661 -3.932 -2.909
C -0.795 2.463 -0.990 -4.626 4.882 -1.274
C -1.946 0.108 -2.665 -0.399 7.788 2.274
C -1.609 -0.165 0.410 2.599 3.629 3.712
H 0.566 -1.974 4.702 1.768 0.289 -2.130
H 2.673 0.015 1.721 -0.053 3.016 -0.920
H 3.804 -1.372 1.791 -2.766 0.613 -1.323
H 1.913 -2.464 0.371 1.072 -7.378 -0.889
H 1.545 0.558 -2.048 -1.619 -0.302 1.452
H -1.996 2.831 -0.731 2.483 -1.350 -1.534
H -0.472 3.121 -1.830 -0.357 -1.141 0.127
H -0.567 3.048 -0.200 2.084 1.301 3.175
H -3.103 0.444 -2.379 3.034 -0.932 -1.067
H -1.477 0.799 -3.515 -1.414 -1.543 1.525
H -1.837 -0.855 -2.858 0.308 -4.217 -0.862
H -2.598 0.222 0.543 -0.601 0.066 0.314
H -1.583 -1.170 0.334 -0.147 -3.246 -0.816
H -0.955 -0.030 1.466 -1.840 0.020 -2.420

N#CCC[C@@](O)(C#N)OC(F)(F)F

Energy above the relaxed shape: 4.686 eV

18
positions, forces
N 2.669 3.344 -0.822 0.141 0.208 0.191
C 2.255 2.372 -0.357 -0.760 -1.141 -0.117
C 1.632 1.052 -0.006 -2.155 6.667 9.666
C 0.142 1.155 -0.097 -3.215 1.724 -1.987
C -0.795 -0.009 0.446 17.950 -2.240 1.853
O -0.230 -0.359 1.710 -1.871 1.726 -1.519
C -1.957 0.153 0.072 -21.307 0.360 -3.292
N -3.229 0.130 -0.081 8.817 0.490 0.808
O -0.025 -1.139 -0.481 -1.327 0.997 0.168
C -0.646 -2.296 -0.560 0.247 -1.023 0.754
F 0.274 -3.206 -0.946 -1.087 0.363 0.247
F -1.704 -2.340 -1.346 0.102 0.061 -1.078
F -1.188 -2.666 0.640 0.666 -0.283 0.150
H 1.895 0.842 1.242 -0.420 0.438 -3.692
H 2.027 0.403 -0.534 3.470 -6.439 -4.854
H -0.053 1.313 -1.276 -0.246 -0.361 2.732
H -0.387 2.000 0.471 1.597 -0.421 -0.952
H -0.800 -1.040 2.016 -0.602 -1.126 0.921

O=C(O)CCC(=O)/C=C\c1ccc(Cl)cc1

Energy above the relaxed shape: 6.579 eV

27
positions, forces
O 1.360 -0.497 -2.084 -2.502 -2.923 -1.013
C 2.384 0.014 -1.925 4.124 6.250 0.201
O 3.471 0.135 -2.845 -3.176 -4.108 -0.712
C 2.617 1.135 -0.894 -1.781 -0.683 2.649
C 1.457 0.900 0.332 5.128 -1.555 -1.325
C 1.840 -0.459 1.019 -5.072 3.605 0.304
O 2.757 -1.110 0.699 2.009 -1.946 0.019
C 0.781 -0.706 2.151 5.659 -2.921 2.139
C -0.531 -0.828 2.193 0.553 0.702 2.352
C -1.435 -0.373 1.145 9.261 -6.808 -2.856
C -1.119 -0.860 -0.149 -2.138 -0.963 -2.635
C -2.259 -0.677 -1.223 2.569 1.800 6.018
C -3.315 0.168 -0.984 4.146 -2.013 8.380
Cl -4.529 0.494 -1.920 -3.523 1.236 -3.112
C -3.413 0.455 0.562 -8.157 2.602 -7.312
C -2.541 0.126 1.441 -6.152 4.726 7.736
H 3.133 -0.632 -3.471 1.577 2.193 0.993
H 2.469 2.174 -1.231 -0.013 -0.745 -0.660
H 3.664 1.069 -0.524 -0.925 -0.033 0.112
H 0.450 0.881 0.061 -1.303 0.146 -0.929
H 1.604 1.597 1.112 0.160 1.132 0.702
H 1.428 -1.163 3.141 -1.921 1.318 -2.631
H -0.765 -1.128 3.273 -0.962 0.497 -1.890
H -0.155 -1.557 -0.481 -2.802 2.224 1.185
H -1.961 -0.734 -2.143 1.527 -1.506 -5.411
H -4.531 0.939 0.698 3.135 -1.047 0.485
H -2.769 0.486 2.584 0.585 -1.180 -2.788

O=C(O)[C@@H](CCO)Cc1ccccc1

Energy above the relaxed shape: 0.157 eV

28
positions, forces
O -2.494 -0.498 -0.324 0.013 0.014 -0.005
C -1.463 -0.072 -0.787 -0.013 -0.014 -0.001
O -1.413 1.085 -1.471 -0.026 0.004 -0.006
C -0.145 -0.801 -0.735 0.089 -0.093 -0.005
C -0.015 -1.699 -1.974 1.814 -1.388 0.368
C -1.248 -2.555 -2.238 0.064 -0.062 0.033
O -1.669 -3.271 -1.093 -0.014 0.006 -0.002
C 1.061 0.127 -0.583 0.009 0.027 0.002
C 1.047 0.893 0.713 0.008 -0.034 0.011
C 0.739 2.251 0.747 -0.003 0.017 0.023
C 0.702 2.942 1.955 0.001 -0.003 0.000
C 0.971 2.279 3.146 0.007 -0.013 0.009
C 1.282 0.922 3.124 -0.005 0.012 -0.001
C 1.319 0.237 1.916 -0.014 0.028 -0.019
H -2.313 1.436 -1.472 0.018 -0.001 0.000
H -0.215 -1.449 0.140 -0.005 0.009 0.000
H 0.189 -1.086 -2.856 0.077 -0.048 0.005
H 0.936 -2.409 -1.798 -2.050 1.547 -0.394
H -1.019 -3.295 -3.003 -0.002 0.011 -0.009
H -2.065 -1.934 -2.619 0.034 0.010 0.012
H -2.150 -2.651 -0.535 0.004 -0.009 -0.006
H 1.958 -0.495 -0.632 -0.012 0.003 -0.003
H 1.097 0.817 -1.426 0.006 -0.017 0.011
H 0.526 2.768 -0.178 -0.005 0.008 -0.020
H 0.464 3.996 1.963 0.002 -0.004 0.001
H 0.944 2.813 4.085 -0.002 0.004 -0.005
H 1.496 0.400 4.046 0.001 0.006 -0.001
H 1.565 -0.817 1.905 0.006 -0.017 -0.001

CN(C)COC=O

Energy above the relaxed shape: 0.151 eV

16
positions, forces
C 0.854 1.189 1.028 0.157 1.965 -0.563
N -0.268 0.957 0.137 0.813 -0.634 -1.161
C -1.466 0.614 0.828 -0.811 -0.139 0.683
C 0.047 0.054 -0.933 0.067 0.312 0.856
O 0.390 -1.281 -0.371 -0.600 0.881 0.822
C 0.643 -2.197 -1.257 0.718 -0.411 -2.189
O 0.665 -1.996 -2.469 -0.122 -0.640 1.600
H 1.728 1.481 0.405 -0.466 -0.227 0.492
H 1.116 0.354 1.639 0.136 -0.762 0.487
H 0.607 2.066 1.680 0.228 -0.777 -0.456
H -1.360 -0.270 1.474 -0.036 -0.139 -0.265
H -2.284 0.460 0.110 0.234 0.034 0.316
H -1.728 1.423 1.513 -0.116 0.100 -0.218
H 0.947 0.380 -1.453 -0.259 0.066 -0.129
H -0.810 -0.075 -1.598 0.289 0.029 0.085
H 0.902 -3.156 -0.763 -0.230 0.343 -0.360

COc1ccc([C@@H]2C=C2CC(C)=O)cc1

Energy above the relaxed shape: 0.462 eV

29
positions, forces
C 4.153 1.394 -0.883 -0.191 -0.184 1.639
O 3.814 0.110 -0.376 -1.764 -0.123 -0.470
C 2.450 -0.228 -0.464 1.235 -0.796 -0.032
C 1.442 0.590 -0.991 1.068 0.392 0.395
C 0.133 0.164 -1.010 1.627 -2.397 0.814
C -0.163 -1.138 -0.557 -2.670 1.079 -0.304
C -1.627 -1.619 -0.532 1.758 1.552 -0.320
C -2.605 -1.081 -1.507 -0.104 -0.264 -0.913
C -2.733 -0.631 -0.320 -0.263 0.705 1.835
C -3.342 0.275 0.711 0.341 -0.807 -0.213
C -2.306 1.296 1.199 -0.618 -2.028 0.086
C -1.353 0.768 2.226 0.667 0.262 0.533
O -2.327 2.395 0.744 0.385 1.513 -0.250
C 0.810 -1.921 -0.027 1.434 -2.200 0.620
C 2.150 -1.533 -0.031 0.295 0.848 0.575
H 3.642 2.165 -0.289 0.181 -0.023 -0.204
H 5.211 1.441 -0.698 0.406 0.341 -0.210
H 3.911 1.521 -1.911 -0.124 -0.051 -0.928
H 1.697 1.583 -1.323 -0.079 0.090 -0.096
H -0.585 0.785 -1.392 -1.791 1.327 -0.812
H -1.717 -2.602 -0.188 -0.250 -1.480 0.551
H -2.886 -1.102 -2.526 -0.221 0.040 -0.631
H -4.141 0.819 0.240 -0.470 0.208 0.021
H -3.702 -0.345 1.556 0.109 0.350 -0.412
H -1.883 0.658 3.193 0.245 -0.088 -0.526
H -0.536 1.477 2.357 -0.083 0.059 0.094
H -0.894 -0.190 1.931 -0.507 0.251 0.066
H 0.581 -2.945 0.371 0.026 1.110 -0.454
H 2.959 -2.134 0.421 -0.641 0.320 -0.454